## Isomers of C14H19NO, computed (isolated molecules, 298.15 K, ±1.1 kJ/mol)

isomer: enthalpy above the lowest of these (kJ/mol)
CO/C(Cc1ccccc1)=N\CC1CCC1: 21.2
CO/C(Cc1ccccc1)=N/CC1CCC1: 0.0